# Enthalpies of homolysis of CS(=O)(=O)C1CCCC([N+](=O)[O-])C1, computed (isolated molecules, 298.15 K, ±2 kJ/mol)

bond	radicals formed	enthalpy of homolysis (kJ/mol)
C-H	[CH2]S(=O)(=O)C1CCCC([N+](=O)[O-])C1 + hydrogen atom ([H])	436.1
C-H	CS(=O)(=O)C1[CH]C([N+](=O)[O-])CCC1 + hydrogen atom ([H])	421.6
C-H	CS(=O)(=O)C1C[CH]CC([N+](=O)[O-])C1 + hydrogen atom ([H])	420.7
C-H	CS(=O)(=O)C1CC[CH]C([N+](=O)[O-])C1 + hydrogen atom ([H])	417.6
C-H	CS(=O)(=O)C1[CH]CCC([N+](=O)[O-])C1 + hydrogen atom ([H])	413.1
C-H	CS(=O)(=O)[C]1CCCC([N+](=O)[O-])C1 + hydrogen atom ([H])	410.5
C-H	CS(=O)(=O)C1CCC[C]([N+](=O)[O-])C1 + hydrogen atom ([H])	398.8
C-S	methyl radical ([CH3]) + O=[N+]([O-])C1CCCC([S](=O)=O)C1	301.3
C-S	C[S](=O)=O + O=[N+]([O-])C1C[CH]CCC1	298.6
C-N	CS(=O)(=O)C1C[CH]CCC1 + O=[N+][O-]	260.4